Geometry, computed (isolated molecules, Å, at the energy minimum)

29
C11H11N3O4
H 2.0237 -1.8523 -0.3806
H 3.5184 -2.1244 -2.4228
C 0.1253 -0.4070 -2.8652
C 2.0653 -1.3268 -3.7908
H 2.3887 -1.8797 -4.6693
C -2.5313 2.2815 5.0318
H 0.5800 0.5912 -2.8528
H -0.9411 -0.3033 -3.0507
O -0.1595 -0.1747 -0.5370
N -1.1184 1.5865 1.3552
N -2.1920 1.0341 4.6805
C -0.4570 -0.7156 0.6378
C -0.9760 0.3220 1.5744
H -0.1696 -2.0233 -1.4710
C 1.8581 -1.3037 -1.3064
H 2.0336 -3.0636 -2.5465
C 2.4340 -2.0490 -2.5079
H -1.9564 4.1982 2.4455
C 0.3750 -1.0815 -1.5278
O 0.6580 -1.1865 -3.9126
O -1.3326 -0.1341 2.8126
H 2.5327 -0.3339 -3.8119
N -2.4646 3.3965 4.2911
O -0.3420 -1.8703 0.9483
C -2.0086 3.2973 3.0411
H 2.3368 -0.3252 -1.2122
C -1.7507 0.9892 3.4467
C -1.6247 2.0545 2.5623
H -2.9049 2.4038 6.0381

Structure: O=C(O[C@@H]1CCCOC1)c1nc2cncnc2o1